Bonds broken and formed (calculated, gas phase, 298.15 K, bond dissociation enthalpies in kJ/mol, machine-learned potential, ±3 kJ/mol)

COc1ncoc1C(=O)CC1CCCC1C(C)c1ncccc1F + F -> Fc1cccnc1F + CCC1CCCC1CC(=O)c1ocnc1OC: ΔH 66.2 kJ/mol
  broken: C-C in COc1ncoc1C(=O)CC1CCCC1C(C)c1ncccc1F 422.5, F-H in F 570.3
  formed: C-F in Fc1cccnc1F 517.2, C-H in CCC1CCCC1CC(=O)c1ocnc1OC 409.4

COc1ncsn1 + O -> Oc1ncsn1 + CO: ΔH 20.3 kJ/mol
  broken: C-O in COc1ncsn1 454.2, O-H in O 496.4
  formed: C-O in Oc1ncsn1 492.2, O-H in CO 438.1